# Bond dissociation enthalpy by substituent (computed, isolated molecules, 298.15 K, machine-learned potential, ±0.02 eV)

{"substituent": "acetamido", "molecule": "CC(=O)NCC(N)CNC(C)=O", "product": "CC(=O)N[CH]C(N)CNC(C)=O + [H]", "bond_dissociation_enthalpy_ev": 4.092}
{"substituent": "chloro", "molecule": "CC(=O)NCC(N)CCl", "product": "CC(=O)N[CH]C(N)CCl + [H]", "bond_dissociation_enthalpy_ev": 4.008}
{"substituent": "methoxycarbonyl", "molecule": "COC(=O)CC(N)CNC(C)=O", "product": "COC(=O)CC(N)[CH]NC(C)=O + [H]", "bond_dissociation_enthalpy_ev": 4.000}
{"substituent": "hydroxymethyl", "molecule": "CC(=O)NCC(N)CCO", "product": "CC(=O)N[CH]C(N)CCO + [H]", "bond_dissociation_enthalpy_ev": 4.075}
{"substituent": "methylthio", "molecule": "CSCC(N)CNC(C)=O", "product": "CSCC(N)[CH]NC(C)=O + [H]", "bond_dissociation_enthalpy_ev": 4.002}
{"substituent": "aminomethyl", "molecule": "CC(=O)NCC(N)CCN", "product": "CC(=O)N[CH]C(N)CCN + [H]", "bond_dissociation_enthalpy_ev": 4.029}
{"substituent": "cyclopropyl", "molecule": "CC(=O)NCC(N)CC1CC1", "product": "CC(=O)N[CH]C(N)CC1CC1 + [H]", "bond_dissociation_enthalpy_ev": 4.020}
{"substituent": "bromo", "molecule": "CC(=O)NCC(N)CBr", "product": "CC(=O)N[CH]C(N)CBr + [H]", "bond_dissociation_enthalpy_ev": 3.986}
{"substituent": "methoxy", "molecule": "COCC(N)CNC(C)=O", "product": "COCC(N)[CH]NC(C)=O + [H]", "bond_dissociation_enthalpy_ev": 4.052}
{"substituent": "trifluoromethyl", "molecule": "CC(=O)NCC(N)CC(F)(F)F", "product": "CC(=O)N[CH]C(N)CC(F)(F)F + [H]", "bond_dissociation_enthalpy_ev": 3.998}
{"substituent": "tert-butyl", "molecule": "CC(=O)NCC(N)CC(C)(C)C", "product": "CC(=O)N[CH]C(N)CC(C)(C)C + [H]", "bond_dissociation_enthalpy_ev": 4.049}
{"substituent": "amino", "molecule": "CC(=O)NCC(N)CN", "product": "CC(=O)N[CH]C(N)CN + [H]", "bond_dissociation_enthalpy_ev": 4.047}
{"substituent": "carbamoyl", "molecule": "CC(=O)NCC(N)CC(N)=O", "product": "CC(=O)N[CH]C(N)CC(N)=O + [H]", "bond_dissociation_enthalpy_ev": 4.101}
{"substituent": "methylsulfonyl", "molecule": "CC(=O)NCC(N)CS(C)(=O)=O", "product": "CC(=O)N[CH]C(N)CS(C)(=O)=O + [H]", "bond_dissociation_enthalpy_ev": 4.079}
{"substituent": "carboxy", "molecule": "CC(=O)NCC(N)CC(=O)O", "product": "CC(=O)N[CH]C(N)CC(=O)O + [H]", "bond_dissociation_enthalpy_ev": 4.164}
{"substituent": "ethyl", "molecule": "CCCC(N)CNC(C)=O", "product": "CCCC(N)[CH]NC(C)=O + [H]", "bond_dissociation_enthalpy_ev": 4.018}
{"substituent": "mercapto", "molecule": "CC(=O)NCC(N)CS", "product": "CC(=O)N[CH]C(N)CS + [H]", "bond_dissociation_enthalpy_ev": 4.125}
{"substituent": "H", "molecule": "CC(=O)NCC(C)N", "product": "CC(=O)N[CH]C(C)N + [H]", "bond_dissociation_enthalpy_ev": 4.168}
{"substituent": "benzyl", "molecule": "CC(=O)NCC(N)CCc1ccccc1", "product": "CC(=O)N[CH]C(N)CCc1ccccc1 + [H]", "bond_dissociation_enthalpy_ev": 4.009}
{"substituent": "acetyl", "molecule": "CC(=O)CC(N)CNC(C)=O", "product": "CC(=O)CC(N)[CH]NC(C)=O + [H]", "bond_dissociation_enthalpy_ev": 4.116}

{"substituent": "cyanomethyl", "molecule": "C=C(C)C(CO)CCC#N", "product": "C=C(C)C([CH]O)CCC#N + [H]", "bond_dissociation_enthalpy_ev": 4.089}
{"substituent": "methoxymethyl", "molecule": "C=C(C)C(CO)CCOC", "product": "C=C(C)C([CH]O)CCOC + [H]", "bond_dissociation_enthalpy_ev": 4.108}
{"substituent": "ethyl", "molecule": "C=C(C)C(CO)CCC", "product": "C=C(C)C([CH]O)CCC + [H]", "bond_dissociation_enthalpy_ev": 4.092}
{"substituent": "hydroxymethyl", "molecule": "C=C(C)C(CO)CCO", "product": "C=C(C)C([CH]O)CCO + [H]", "bond_dissociation_enthalpy_ev": 4.093}
{"substituent": "trimethylsilyl", "molecule": "C=C(C)C(CO)C[Si](C)(C)C", "product": "C=C(C)C([CH]O)C[Si](C)(C)C + [H]", "bond_dissociation_enthalpy_ev": 4.123}
{"substituent": "H", "molecule": "C=C(C)C(C)CO", "product": "C=C(C)C(C)[CH]O + [H]", "bond_dissociation_enthalpy_ev": 4.091}